Reaction enthalpies from bond strengths (computed, isolated molecules, 298.15 K, bond dissociation enthalpies in kJ/mol, from a machine-learned potential, ±2 kJ/mol)

CC(CS)C(C)(C)C + C -> CC(C)(C)C + CCCS
Broken: C-C in CC(CS)C(C)(C)C 339.8, C-H in C 438.0
Formed: C-C in CC(C)(C)C 366.4, C-H in CCCS 408.4
ΔH = 777.8 - 774.8 = 3.0 kJ/mol

CC(CS)C(F)(F)F + C -> CC(F)(F)F + CCCS
Broken: C-C in CC(CS)C(F)(F)F 410.0, C-H in C 438.0
Formed: C-C in CC(F)(F)F 430.4, C-H in CCCS 408.4
ΔH = 848.0 - 838.8 = 9.2 kJ/mol

CC(C[N+](=O)[O-])C(N)=O + S -> O=[N+]([O-])CS + CCC(N)=O
Broken: C-C in CC(C[N+](=O)[O-])C(N)=O 352.6, S-H in S 380.5
Formed: C-S in O=[N+]([O-])CS 301.7, C-H in CCC(N)=O 391.9
ΔH = 733.1 - 693.6 = 39.5 kJ/mol